Calculated geometry (isolated molecules, Å, at the energy minimum)

28
C12H14O2
H 1.27 -1.08 -4.52
C -2.28 0.91 -0.27
H 1.61 1.96 -1.50
C 1.36 -0.43 1.45
O -1.87 -1.08 0.97
H 1.20 -1.24 3.31
H -2.79 0.25 -0.96
C -1.29 0.95 2.10
C -0.51 0.12 3.11
C 1.41 0.94 -1.80
C -1.82 0.14 0.93
H 0.52 -2.02 -0.40
H -2.17 1.38 2.59
C 0.89 -1.70 -2.50
H 1.73 1.28 -3.89
C 0.82 -1.31 -1.16
C 1.09 0.01 -0.83
H -0.71 1.78 1.72
H -0.26 0.75 3.96
C 1.22 -0.77 -3.48
O 0.99 0.46 0.47
H 2.25 -1.01 1.21
H -1.17 -0.66 3.50
H -2.94 1.73 0.04
C 0.73 -0.55 2.62
H 0.68 -2.72 -2.77
H -1.42 1.36 -0.76
C 1.47 0.55 -3.13

Structure: CC(=O)CC/C=C\Oc1ccccc1

28
C9H17NO
H -1.26 3.24 -1.14
N 1.50 -1.41 0.18
H 0.81 0.98 -0.85
H 0.67 2.42 0.12
H 0.88 1.19 2.22
H -2.74 -0.13 -0.40
C 1.40 -0.57 1.29
H -2.63 2.18 -1.45
C -1.18 1.34 -0.09
H -2.93 1.94 1.03
H 3.09 -3.22 -1.54
C -1.84 1.90 1.17
C -1.65 -0.09 -0.32
H -1.07 1.84 -2.20
H 1.79 -1.02 2.19
C -1.56 2.20 -1.29
C 0.36 1.38 0.07
H 1.11 -1.10 -0.69
H -1.49 2.91 1.38
H -1.64 1.27 2.03
H -1.34 -0.75 0.49
H -1.24 -0.49 -1.26
O 2.53 -3.11 1.26
H 2.01 -4.45 -0.88
H 1.34 -3.06 -1.77
C 2.11 -3.39 -1.08
C 2.07 -2.65 0.24
C 0.89 0.66 1.27

Structure: CC(=O)N/C=C\CC(C)(C)C

25
C8H15NO
C -0.95 -0.03 1.63
H -1.33 3.25 -0.52
H -0.42 4.13 0.71
C -0.42 -1.54 -0.33
O -1.55 2.49 2.65
H -2.17 4.17 0.74
H -0.95 -2.46 -0.59
H 0.74 -3.22 -2.18
H 1.69 0.00 0.52
C -0.69 -1.23 1.11
H 1.47 -2.45 0.06
H -0.64 -2.05 1.81
N -1.03 1.15 0.89
H 1.49 0.32 -1.20
H 2.30 -2.40 -2.30
C -1.32 2.37 1.47
C 1.25 -2.27 -2.06
C -1.31 3.54 0.52
H -0.82 -0.76 -0.98
H 0.83 -1.57 -2.79
H -1.13 0.13 2.68
H 2.90 -0.56 -0.64
C 1.83 -0.41 -0.47
H -0.84 1.13 -0.09
C 1.07 -1.72 -0.65

Structure: CC(=O)N/C=C\CC(C)C

26
C9H15NO
H -1.78 -2.14 -2.56
C 0.35 -0.17 1.40
C 1.34 2.08 4.23
C -1.01 -1.55 -3.06
O -0.69 0.91 3.74
C 0.88 -0.67 0.28
C 0.11 -1.54 -0.67
H 0.64 -2.48 -0.83
H -0.98 0.27 -4.27
H -0.86 -1.78 -0.24
C -1.54 -0.15 -3.44
N 1.03 0.66 2.28
H 1.00 3.10 4.09
C 0.46 1.16 3.42
H -0.54 -2.16 -3.83
H 2.39 2.02 3.96
H 1.98 0.91 2.08
H -0.67 -0.37 1.71
H 1.22 1.83 5.28
C -1.03 0.37 -2.08
C -0.10 -0.86 -2.02
H 0.87 -0.62 -2.47
H -2.60 -0.05 -3.65
H 1.91 -0.43 0.02
H -1.80 0.31 -1.31
H -0.57 1.36 -2.05

Structure: CC(=O)N/C=C/CC1CCC1

26
C9H15NO
H -1.62 1.37 -1.23
C -0.98 -1.59 0.37
H -2.15 2.24 2.60
C -0.79 -0.47 1.35
H -1.95 -2.08 0.37
H 1.49 -0.75 -0.13
H -0.92 3.74 0.38
C -0.10 -2.02 -0.54
C -1.54 2.86 0.49
H 3.63 -0.75 -0.81
H 4.16 -2.05 -1.90
O 1.76 -2.93 -2.38
C -1.43 2.05 1.80
H 0.27 -0.19 1.44
H -0.06 1.52 -0.40
H -0.42 2.12 2.22
C -1.14 1.58 -0.27
C 2.06 -2.01 -1.64
H -0.32 -2.82 -1.22
C 3.39 -1.31 -1.71
H -1.10 -0.80 2.34
H -2.64 0.51 0.88
H 3.38 -0.61 -2.55
H -2.58 3.13 0.29
N 1.19 -1.51 -0.70
C -1.58 0.76 0.97

Structure: CC(=O)N/C=C\CC1CCC1

20
C7H10N2O
C 0.35 2.26 -0.44
H 1.02 -4.61 -0.23
H 1.20 2.86 -0.11
C 0.36 -0.22 -0.46
H 0.33 0.91 1.31
H -1.81 2.51 -0.52
H -0.69 -4.34 0.09
C -0.94 3.06 -0.15
C 0.36 -2.64 -0.61
H 0.43 2.14 -1.52
H 0.52 -3.76 1.25
C 0.35 0.92 0.23
N 0.36 -1.48 0.13
H -0.91 4.03 -0.64
N -1.23 3.43 2.43
H 0.38 -0.26 -1.54
H 0.34 -1.55 1.13
C -1.12 3.28 1.29
O 0.37 -2.63 -1.82
C 0.31 -3.91 0.19

Structure: CC(=O)N/C=C/CCC#N